## Conformers, calculated (isolated molecules, atoms numbered as in the SMILES, hydrogens last, ±0.4 kJ/mol)

### COC(=O)[C@H](O)C(=O)CS

| conformer | shape | relative energy (kJ/mol) |
| --- | --- | --- |
| 1 | C1-O2-C3-O4 2°; O2-C3-C5-O6 175°; C3-C5-O6-H15 6°; C3-C5-C7-O8 -90°; C5-C7-C9-S10 -72°; hydrogen bond O6-H···O4 2.01 Å | 0.0 |
| 2 | C1-O2-C3-O4 3°; O2-C3-C5-O6 176°; C3-C5-O6-H15 11°; C3-C5-C7-O8 -89°; C5-C7-C9-S10 -67°; hydrogen bond O6-H···O4 2.02 Å | 1.2 |
| 3 | C1-O2-C3-O4 1°; O2-C3-C5-O6 18°; C3-C5-O6-H15 -114°; C3-C5-C7-O8 122°; C5-C7-C9-S10 -53°; hydrogen bond O6-H···O8 1.98 Å | 3.8 |
| 4 | C1-O2-C3-O4 3°; O2-C3-C5-O6 -165°; C3-C5-O6-H15 -9°; C3-C5-C7-O8 -65°; C5-C7-C9-S10 77°; hydrogen bond O6-H···O4 2.01 Å | 6.9 |
| 5 | C1-O2-C3-O4 5°; O2-C3-C5-O6 -164°; C3-C5-O6-H15 -19°; C3-C5-C7-O8 2°; C5-C7-C9-S10 -165°; hydrogen bond O6-H···O4 2.10 Å | 9.2 |

### COC(=O)[C@H](O)C(=O)CS(C)(=O)=O

| conformer | shape | relative energy (kJ/mol) |
| --- | --- | --- |
| 1 | C1-O2-C3-O4 7°; O2-C3-C5-O6 -178°; C3-C5-O6-H18 2°; C3-C5-C7-O8 -97°; C5-C7-C9-S10 -105°; hydrogen bond O6-H···O4 1.99 Å | 0.0 |
| 2 | C1-O2-C3-O4 -4°; O2-C3-C5-O6 -30°; C3-C5-O6-H18 -39°; C3-C5-C7-O8 -83°; C5-C7-C9-S10 -65°; hydrogen bond O6-H···O12 2.08 Å | 4.7 |
| 3 | C1-O2-C3-O4 3°; O2-C3-C5-O6 -146°; C3-C5-O6-H18 -58°; C3-C5-C7-O8 -32°; C5-C7-C9-S10 -94°; hydrogen bond O6-H···O12 2.06 Å | 8.3 |
| 4 | C1-O2-C3-O4 8°; O2-C3-C5-O6 -179°; C3-C5-O6-H18 12°; C3-C5-C7-O8 -90°; C5-C7-C9-S10 -76°; hydrogen bond O6-H···O4 2.02 Å | 8.8 |

### COC(=O)[C@H](O)C(=O)Cc1ccc(Cl)cc1

| conformer | shape | relative energy (kJ/mol) |
| --- | --- | --- |
| 1 | C1-O2-C3-O4 3°; O2-C3-C5-O6 174°; C3-C5-O6-H21 9°; C3-C5-C7-O8 -98°; C5-C7-C9-C10 -74°; hydrogen bond O6-H···O4 2.01 Å | 0.0 |
| 2 | C1-O2-C3-O4 4°; O2-C3-C5-O6 176°; C3-C5-O6-H21 7°; C3-C5-C7-O8 -105°; C5-C7-C9-C10 -83°; hydrogen bond O6-H···O4 2.01 Å | 0.4 |
| 3 | C1-O2-C3-O4 0°; O2-C3-C5-O6 40°; C3-C5-O6-H21 -119°; C3-C5-C7-O8 127°; C5-C7-C9-C10 95°; hydrogen bond O6-H···O8 1.99 Å | 1.7 |
| 4 | C1-O2-C3-O4 1°; O2-C3-C5-O6 24°; C3-C5-O6-H21 -111°; C3-C5-C7-O8 119°; C5-C7-C9-C10 -68°; hydrogen bond O6-H···O8 1.99 Å | 3.6 |
| 5 | C1-O2-C3-O4 3°; O2-C3-C5-O6 -147°; C3-C5-O6-H21 -103°; C3-C5-C7-O8 114°; C5-C7-C9-C10 88°; hydrogen bond O6-H···O8 2.03 Å | 6.4 |

### COC(=O)[C@H](O)C(=O)Cc1ccc(F)cc1

| conformer | shape | relative energy (kJ/mol) |
| --- | --- | --- |
| 1 | C1-O2-C3-O4 4°; O2-C3-C5-O6 177°; C3-C5-O6-H21 5°; C3-C5-C7-O8 -103°; C5-C7-C9-C10 -83°; hydrogen bond O6-H···O4 2.01 Å | 0.0 |
| 2 | C1-O2-C3-O4 1°; O2-C3-C5-O6 24°; C3-C5-O6-H21 -111°; C3-C5-C7-O8 118°; C5-C7-C9-C10 -68°; hydrogen bond O6-H···O8 1.99 Å | 2.3 |
| 3 | C1-O2-C3-O4 5°; O2-C3-C5-O6 -165°; C3-C5-O6-H21 -18°; C3-C5-C7-O8 0°; C5-C7-C9-C10 71°; hydrogen bond O6-H···O4 2.09 Å | 7.1 |

### COC(=O)CC(=O)[C@H](C)O

| conformer | shape | relative energy (kJ/mol) |
| --- | --- | --- |
| 1 | C1-O2-C3-O4 0°; O2-C3-C5-C6 138°; C3-C5-C6-O7 -99°; C5-C6-C8-C9 107°; C6-C8-O10-H20 -57°; hydrogen bond O10-H···O4 1.95 Å | 0.0 |
| 2 | C1-O2-C3-O4 0°; O2-C3-C5-C6 -77°; C3-C5-C6-O7 135°; C5-C6-C8-C9 -57°; C6-C8-O10-H20 -1°; hydrogen bond O10-H···O7 2.00 Å | 3.9 |
| 3 | C1-O2-C3-O4 1°; O2-C3-C5-C6 -128°; C3-C5-C6-O7 128°; C5-C6-C8-C9 -54°; C6-C8-O10-H20 -3°; hydrogen bond O10-H···O7 1.99 Å | 4.8 |
| 4 | C1-O2-C3-O4 -4°; O2-C3-C5-C6 -91°; C3-C5-C6-O7 15°; C5-C6-C8-C9 -55°; C6-C8-O10-H20 -7°; hydrogen bond O10-H···O7 2.01 Å | 4.9 |
| 5 | C1-O2-C3-O4 -1°; O2-C3-C5-C6 178°; C3-C5-C6-O7 128°; C5-C6-C8-C9 -48°; C6-C8-O10-H20 -10°; hydrogen bond O10-H···O7 2.00 Å | 5.3 |

### COC(=O)CC(=O)[C@H](O)C(C)=O

| conformer | shape | relative energy (kJ/mol) |
| --- | --- | --- |
| 1 | C1-O2-C3-O4 0°; O2-C3-C5-C6 -164°; C3-C5-C6-O7 -118°; C5-C6-C8-O9 20°; C6-C8-O9-H19 -135°; hydrogen bond O9-H···O12 1.94 Å | 0.0 |
| 2 | C1-O2-C3-O4 4°; O2-C3-C5-C6 24°; C3-C5-C6-O7 -123°; C5-C6-C8-O9 15°; C6-C8-O9-H19 -131°; hydrogen bond O9-H···O12 1.95 Å | 2.1 |
| 3 | C1-O2-C3-O4 1°; O2-C3-C5-C6 180°; C3-C5-C6-O7 92°; C5-C6-C8-O9 175°; C6-C8-O9-H19 5°; hydrogen bond O9-H···O7 1.98 Å | 5.8 |
| 4 | C1-O2-C3-O4 -2°; O2-C3-C5-C6 -161°; C3-C5-C6-O7 -138°; C5-C6-C8-O9 177°; C6-C8-O9-H19 3°; hydrogen bond O9-H···O7 1.97 Å | 8.2 |
| 5 | C1-O2-C3-O4 3°; O2-C3-C5-C6 87°; C3-C5-C6-O7 -7°; C5-C6-C8-O9 20°; C6-C8-O9-H19 -117°; hydrogen bond O9-H···O12 1.95 Å | 10.0 |